Bond lengths and angles, computed (gas phase, atoms numbered as in the SMILES, hydrogens last):

**NC(=O)C[C@]1(B(O)O)SCN[C@]1(O)Br**

| bond | length (Å) |
| --- | --- |
| N1-C2 | 1.345 |
| C2=O3 | 1.229 |
| C2-C4 | 1.511 |
| C4-C5 | 1.527 |
| C5-B6 | 1.604 |
| B6-O7 | 1.362 |
| B6-O8 | 1.358 |
| C5-S9 | 1.842 |
| S9-C10 | 1.846 |
| C10-N11 | 1.437 |
| N11-C12 | 1.428 |
| C12-O13 | 1.366 |
| C12-Br14 | 2.025 |
| C12-C5 | 1.561 |
| N1-H15 | 1.003 |
| N1-H16 | 1.002 |
| C4-H17 | 1.091 |
| C4-H18 | 1.090 |
| O7-H19 | 0.960 |
| O8-H20 | 0.964 |
| C10-H21 | 1.085 |
| C10-H22 | 1.086 |
| N11-H23 | 1.013 |
| O13-H24 | 0.983 |

| angle | value (degrees) |
| --- | --- |
| N1-C2-O3 | 121.2 |
| N1-C2-C4 | 115.5 |
| O3-C2-C4 | 123.3 |
| C2-C4-C5 | 112.8 |
| C4-C5-B6 | 110.3 |
| C4-C5-S9 | 108.4 |
| C4-C5-C12 | 117.3 |
| B6-C5-S9 | 103.8 |
| B6-C5-C12 | 111.7 |
| S9-C5-C12 | 104.2 |
| C5-B6-O7 | 115.2 |
| C5-B6-O8 | 125.5 |
| O7-B6-O8 | 119.3 |
| C5-S9-C10 | 92.6 |

**NC(=O)C[C@]1(B(O)O)SCN[C@@]1(O)Br**

| bond | length (Å) |
| --- | --- |
| N1-C2 | 1.352 |
| C2=O3 | 1.220 |
| C2-C4 | 1.510 |
| C4-C5 | 1.535 |
| C5-B6 | 1.601 |
| B6-O7 | 1.349 |
| B6-O8 | 1.372 |
| C5-S9 | 1.821 |
| S9-C10 | 1.829 |
| C10-N11 | 1.451 |
| N11-C12 | 1.395 |
| C12-O13 | 1.360 |
| C12-Br14 | 2.112 |
| C12-C5 | 1.533 |
| N1-H15 | 1.001 |
| N1-H16 | 1.003 |
| C4-H17 | 1.092 |
| C4-H18 | 1.089 |
| O7-H19 | 0.960 |
| O8-H20 | 0.960 |
| C10-H21 | 1.091 |
| C10-H22 | 1.086 |
| N11-H23 | 1.012 |
| O13-H24 | 0.967 |

| angle | value (degrees) |
| --- | --- |
| N1-C2-O3 | 122.7 |
| N1-C2-C4 | 116.3 |
| O3-C2-C4 | 121.0 |
| C2-C4-C5 | 108.9 |
| C4-C5-B6 | 110.1 |
| C4-C5-S9 | 109.7 |
| C4-C5-C12 | 108.0 |
| B6-C5-S9 | 113.9 |
| B6-C5-C12 | 111.4 |
| S9-C5-C12 | 103.4 |
| C5-B6-O7 | 126.6 |
| C5-B6-O8 | 112.8 |
| O7-B6-O8 | 120.2 |
| C5-S9-C10 | 93.2 |